**Geometry of O=C/C=C\[SiH3], C3H6OSi (calculated, gas phase, Å, at the energy minimum)**

11
O=C/C=C\[SiH3] C3H6OSi
H 2.25 0.19 -0.11
O 0.39 -0.89 1.54
C -0.44 0.57 -0.70
C -0.65 -0.27 1.59
H -2.09 1.04 0.57
H -1.27 -0.29 2.49
C -1.15 0.52 0.44
H 1.57 0.05 -2.39
Si 1.19 -0.31 -1.00
H -0.85 1.17 -1.50
H 1.05 -1.77 -0.94

Rotational constants (GHz): 6.858, 3.276, 2.277